Tautomers, calculated (isolated molecules, 298.15 K, machine-learned potential, ±3 kJ/mol):

tautomer A,tautomer B,ΔH (A to B) (kJ/mol),ΔG (A to B) (kJ/mol),B at equilibrium (%)
C#CCNS(=O)(=O)CC=O,C#CCNS(=O)(=O)C=CO,8.0,11.1,1
COCNC(=O)c1cccc(Cl)c1,COCN=C(O)c1cccc(Cl)c1,43.2,44.9,<1
NC(=O)c1ccc2ccc(S)cc2n1,N=C(O)c1ccc2ccc(S)cc2n1,57.3,58.9,<1
NC(=O)c1ccc2ccc(S)cc2n1,NC(=O)c1ccc2ccc(=S)cc-2[nH]1,75.3,76.5,<1
NC(=O)c1ccc2ccc(S)cc2n1,N=C(O)c1ccc2c(n1)CC(=S)C=C2,115.9,118.2,<1
NC(=O)c1ccc2ccc(S)cc2n1,N=C(O)c1ccc2ccc(=S)cc-2[nH]1,129.2,132.4,<1
O=C1CC(C(F)(F)F)CCN1O,OC1=CC(C(F)(F)F)CCN1O,89.9,91.3,<1